Distorted molecules: calculated positions (Å) and forces (eV/Å, ±0.009); atoms in the order of the SMILES, hydrogens last

Cc1ccc(CC(=S)CC#N)cc1

Energy above the relaxed shape: 0.55 eV

24
positions, forces
C -0.67 0.64 3.65 -0.22 1.02 1.44
C -0.61 0.30 2.23 0.71 -2.66 -2.50
C -0.19 -1.04 1.82 -0.89 2.47 1.41
C -0.17 -1.37 0.47 1.35 -3.03 1.63
C -0.51 -0.49 -0.49 -0.71 0.74 -1.58
C -0.45 -0.91 -1.94 0.70 -1.92 1.01
C 0.98 -0.98 -2.37 0.56 -1.15 -0.38
S 1.69 -2.37 -2.87 -0.34 0.79 0.28
C 1.79 0.30 -2.29 -0.41 0.38 0.70
C 1.08 1.42 -2.88 -0.11 0.14 -0.22
N 0.46 2.27 -3.35 -0.02 0.09 -0.01
C -0.92 0.79 -0.10 -0.13 -0.29 -4.58
C -0.97 1.16 1.15 0.29 0.79 5.07
H 0.21 0.36 4.23 -0.09 -0.19 -0.36
H -0.77 1.72 3.79 -0.08 -0.15 -0.07
H -1.54 0.19 4.16 0.19 0.01 -0.27
H 0.08 -1.73 2.63 -0.01 0.07 -0.59
H 0.19 -2.41 0.26 -0.52 1.21 -0.22
H -0.91 -1.92 -2.10 0.36 0.85 0.23
H -0.94 -0.23 -2.56 -1.00 1.35 -0.96
H 1.96 0.57 -1.23 -0.02 -0.28 -0.23
H 2.75 0.18 -2.76 0.49 -0.14 -0.26
H -1.18 1.50 -0.91 0.16 -0.42 0.64
H -1.24 2.16 1.44 -0.24 0.31 -0.17

CCCSC(=O)CC(F)(F)F

Energy above the relaxed shape: 3.50 eV

20
positions, forces
C 2.79 1.24 1.75 -0.77 3.64 -0.61
C 1.23 1.36 1.37 7.43 -4.71 -7.04
C 0.66 0.03 1.48 3.62 -2.19 0.62
S -0.81 -0.22 0.81 -7.72 -0.40 2.86
C -0.77 -0.28 -0.83 -1.10 0.98 -0.32
O 0.23 -0.21 -1.41 4.88 0.03 -2.90
C -2.03 -0.21 -1.62 -0.84 -6.95 3.72
C -2.28 -1.67 -2.15 2.38 -2.24 -1.16
F -1.27 -2.18 -3.03 -1.61 1.41 1.69
F -3.39 -1.75 -2.85 -0.17 0.01 0.59
F -2.29 -2.69 -1.13 -0.38 2.81 -1.75
H 2.84 1.09 2.84 0.63 -0.81 -0.60
H 3.19 2.33 1.62 -0.55 -1.66 0.35
H 3.41 0.70 1.00 -0.71 -0.39 1.15
H 0.81 1.89 1.99 -4.20 6.31 5.63
H 1.29 1.67 0.28 -0.83 0.12 1.50
H 0.73 -0.41 2.50 -0.44 0.38 -0.67
H 1.20 -0.65 0.85 1.49 -0.50 -0.11
H -1.99 0.49 -2.30 0.26 3.38 -3.92
H -2.87 -0.15 -1.00 -1.37 0.77 0.97

C=CCC/C(=N\CC(C)=O)OC

Energy above the relaxed shape: 0.41 eV

27
positions, forces
C -3.72 1.19 -1.54 -3.97 0.50 1.82
C -2.45 1.05 -1.47 3.50 -1.03 -0.93
C -1.63 0.90 -0.25 -0.19 -1.22 0.37
C -0.98 -0.52 -0.14 -0.96 0.45 0.87
C -0.09 -0.62 1.09 -0.79 -0.44 -0.82
N 1.13 -0.91 1.19 0.79 -0.10 -0.32
C 1.90 -1.10 -0.03 0.92 0.23 1.26
C 2.25 0.21 -0.73 1.12 -3.33 -0.73
C 3.40 0.07 -1.70 -0.07 1.09 -1.05
O 1.62 1.18 -0.57 -1.34 2.85 0.34
O -0.83 -0.44 2.18 -0.72 0.26 0.56
C -0.14 -0.50 3.41 1.17 0.27 0.39
H -4.28 1.25 -2.43 -0.17 0.03 -0.77
H -4.36 1.27 -0.61 0.96 -0.04 -1.05
H -1.88 0.90 -2.41 -0.39 0.31 0.52
H -2.25 1.02 0.64 -0.07 0.26 0.12
H -0.83 1.59 -0.25 0.64 0.76 0.13
H -0.41 -0.71 -1.00 0.54 -0.22 -1.02
H -1.80 -1.27 -0.08 0.58 0.35 0.08
H 2.85 -1.60 0.24 -0.39 0.17 -0.04
H 1.43 -1.75 -0.73 -0.43 -0.39 -0.67
H 3.42 0.99 -2.35 0.00 -1.04 0.46
H 4.33 0.06 -1.14 0.27 -0.14 0.16
H 3.36 -0.86 -2.31 -0.10 0.64 0.48
H -0.87 -0.29 4.20 -0.07 0.06 -0.14
H 0.31 -1.48 3.58 -0.15 0.32 -0.13
H 0.67 0.27 3.43 -0.66 -0.62 0.08

NC(=O)[C@H]1NC(=O)[C@H]1C(=O)O

Energy above the relaxed shape: 3.21 eV

17
positions, forces
N 0.72 2.12 0.76 0.03 -0.21 -0.02
C 0.09 1.08 1.34 -0.33 -0.07 0.05
O -0.71 1.18 2.25 -0.11 -0.13 0.07
C 0.53 -0.31 0.89 4.22 3.13 -2.43
N -0.30 -1.32 0.97 -6.56 -2.37 19.22
C -0.78 -1.60 -0.08 -1.30 -1.25 -10.29
O -1.66 -2.20 -0.65 -0.69 -0.32 0.36
C 0.41 -0.78 -0.59 1.50 1.49 -3.72
C 0.12 0.16 -1.74 0.23 -0.09 -0.06
O 0.73 1.17 -1.94 0.00 0.20 -0.04
O -0.84 -0.26 -2.57 -0.01 0.02 0.01
H 0.41 3.04 1.03 -0.01 0.00 0.04
H 1.10 2.01 -0.17 -0.01 -0.03 0.00
H 1.50 -0.52 1.34 0.13 0.18 0.01
H -1.11 -1.30 2.01 2.95 -0.58 -3.20
H 1.24 -1.41 -0.89 0.00 0.04 -0.02
H -1.27 -1.06 -2.20 -0.02 -0.03 0.03